# Calculated vibrations of C=C(/C=C/C(C)(C)C)Oc1ccccc1, C14H18O (isolated molecules, harmonic)

Frequencies (harmonic, cm-1): 23, 30, 50, 62, 102, 129, 182, 204, 235, 281, 286, 305, 306, 342, 371, 402, 420, 434, 440, 484, 535, 538, 618, 627, 656, 706, 718, 769, 786, 827, 838, 847, 868, 925, 942, 946, 951, 962, 964, 984, 989, 1000, 1003, 1022, 1042, 1050, 1057, 1090, 1171, 1179, 1217, 1244, 1263, 1301, 1314, 1315, 1336, 1344, 1349, 1397, 1401, 1425, 1435, 1486, 1488, 1491, 1494, 1510, 1510, 1526, 1530, 1641, 1643, 1652, 1713, 3024, 3026, 3031, 3100, 3103, 3106, 3108, 3110, 3111, 3150, 3178, 3185, 3189, 3192, 3202, 3208, 3213, 3274
Zero-point energy: 743 kJ/mol
Entropy at 298.15 K (vibrations below 60 cm^-1 counted as 60): 515.4 J/(mol K)
Rotational constants (GHz): 1.591, 0.235, 0.231